Distorted molecules, calculated positions (Å) and forces (eV/Å, ±0.009). Atoms in the order of the SMILES, hydrogens last

C=CCc1nccc(OC(C)=O)n1

Energy above the relaxed shape: 1.059 eV

{"atoms": ["C", "C", "C", "C", "N", "C", "C", "C", "O", "C", "C", "O", "N", "H", "H", "H", "H", "H", "H", "H", "H", "H", "H"],
 "positions": [[2.079, -3.654, 1.298], [1.563, -2.374, 1.371], [0.229, -1.989, 1.743], [-0.417, -1.176, 0.636], [-1.427, -1.804, 0.05], [-1.882, -1.042, -1.012], [-1.455, 0.181, -1.349], [-0.487, 0.671, -0.517], [0.148, 1.926, -0.764], [-0.662, 3.026, -0.96], [0.25, 4.237, -1.104], [-1.826, 2.998, -0.873], [0.18, 0.016, 0.438], [1.378, -4.5, 1.463], [3.162, -3.848, 0.975], [2.35, -1.572, 1.187], [0.235, -1.452, 2.751], [-0.321, -2.895, 1.879], [-2.768, -1.496, -1.511], [-1.851, 0.862, -2.095], [-0.311, 5.108, -1.272], [1.006, 4.338, -0.341], [0.87, 4.092, -2.022]],
 "forces": [[-0.463, 1.126, -0.428], [4.887, -1.233, -0.616], [-1.046, 0.782, 1.369], [1.262, -1.631, 2.551], [0.088, 2.414, -1.983], [-2.64, -3.292, 0.576], [0.133, 1.782, -0.221], [3.554, 1.919, 0.511], [-1.079, -0.945, -0.131], [3.508, 0.372, 1.034], [0.83, -1.375, -1.764], [-2.601, 0.123, -0.247], [-2.393, 0.097, -1.445], [0.823, 0.451, -0.114], [-1.926, 0.317, 0.659], [-1.352, -0.788, 0.181], [-0.046, -0.321, -1.402], [-0.7, -0.448, 0.121], [0.923, 0.378, 0.127], [-0.186, -0.635, -0.024], [-0.76, 1.09, 0.169], [-0.281, -0.125, 0.588], [-0.53, -0.057, 0.491]]}

Bond to hydrogen, length, relaxed length, force on H away from its neighbour:
C1–H14 1.111 1.083 -0.880
C1–H15 1.147 1.080 -2.058
C2–H16 1.139 1.084 -1.519
C3–H17 1.142 1.092 -1.389
C3–H18 1.069 1.087 0.756
C6–H19 1.114 1.082 -0.945
C7–H20 1.085 1.076 -0.314
C11–H21 1.050 1.084 1.284
C11–H22 1.079 1.087 0.207
C11–H23 1.117 1.088 -0.690

N=C(CCO)OC[SiH3]

Energy above the relaxed shape: 0.256 eV

{"atoms": ["N", "C", "C", "C", "O", "O", "C", "Si", "H", "H", "H", "H", "H", "H", "H", "H", "H", "H", "H"],
 "positions": [[1.06, -0.116, -1.222], [0.071, -0.306, -0.463], [-0.828, -1.454, -0.581], [-0.64, -2.207, -1.894], [0.584, -2.815, -1.976], [-0.268, 0.464, 0.625], [0.598, 1.564, 0.947], [-0.074, 2.453, 2.47], [1.643, 0.696, -1.021], [-1.85, -1.087, -0.444], [-0.629, -2.136, 0.283], [-0.853, -1.544, -2.69], [-1.422, -3.04, -1.912], [1.207, -2.043, -1.982], [0.632, 2.283, 0.053], [1.631, 1.257, 1.115], [0.78, 3.581, 2.813], [-1.443, 2.928, 2.156], [-0.153, 1.474, 3.543]],
 "forces": [[0.474, -0.044, -0.649], [0.714, 1.181, 1.114], [-0.551, -0.986, 0.561], [-2.488, -1.595, 1.484], [1.969, 0.782, -0.294], [0.283, 0.054, 0.026], [-0.143, 1.06, -1.413], [-0.701, -0.314, -0.561], [-0.346, -0.191, 0.121], [0.022, -0.14, -0.163], [-0.102, 0.472, -0.645], [-0.099, 0.709, -1.115], [0.92, 1.079, -0.104], [-0.439, -1.042, 0.023], [-0.06, -0.788, 1.125], [0.042, -0.322, -0.002], [0.276, 0.206, 0.053], [0.168, 0.023, 0.069], [0.058, -0.142, 0.372]]}

Bond to hydrogen, length, relaxed length, force on H away from its neighbour:
N1–H9 1.020 1.015 -0.326
C3–H10 1.095 1.092 -0.088
C3–H11 1.119 1.091 -0.804
C4–H12 1.058 1.094 1.304
C4–H13 1.143 1.089 -1.415
O5–H14 0.992 0.966 -1.087
C7–H15 1.148 1.095 -1.372
C7–H16 1.091 1.094 0.130
Si8–H17 1.456 1.475 0.334
Si8–H18 1.483 1.472 -0.162
Si8–H19 1.455 1.472 0.367

CC(C)[C@H]1C=C[C@@H](C2CCC2)C=C1

Energy above the relaxed shape: 4.569 eV

{"atoms": ["C", "C", "C", "C", "C", "C", "C", "C", "C", "C", "C", "C", "C", "H", "H", "H", "H", "H", "H", "H", "H", "H", "H", "H", "H", "H", "H", "H", "H", "H", "H", "H", "H"],
 "positions": [[0.028, 1.713, -3.631], [-0.877, 1.109, -2.5], [-0.672, -0.418, -2.451], [-0.438, 1.704, -1.153], [-1.547, 1.364, -0.086], [-1.272, 0.796, 1.095], [0.187, 0.51, 1.399], [0.246, -1.126, 1.653], [1.472, -1.777, 2.115], [0.685, -2.73, 2.849], [-0.504, -1.856, 2.726], [1.323, 0.902, 0.389], [0.89, 1.623, -0.703], [1.035, 1.272, -3.342], [0.053, 2.757, -3.704], [-0.228, 1.329, -4.551], [-1.944, 1.256, -2.694], [-1.372, -0.859, -1.717], [0.4, -0.618, -2.125], [-1.01, -0.843, -3.251], [-0.504, 2.917, -1.357], [-2.537, 1.75, -0.247], [-1.89, 0.617, 1.846], [0.373, 0.822, 2.308], [0.195, -1.539, 0.58], [2.021, -1.057, 2.96], [2.32, -2.15, 1.451], [0.449, -3.671, 2.389], [0.912, -3.103, 3.828], [-0.605, -1.099, 3.515], [-1.371, -2.167, 2.569], [2.269, 0.73, 0.672], [1.68, 1.744, -1.31]],
 "forces": [[0.982, -2.358, 3.011], [1.338, -0.441, -0.74], [1.745, 2.461, 5.488], [-4.986, 4.157, -0.013], [1.065, 0.555, 0.129], [4.695, 1.499, -4.118], [-0.218, -4.874, -3.579], [0.044, 2.138, -5.286], [6.366, 2.409, 1.969], [-1.589, -3.489, 1.969], [5.003, 4.724, 1.91], [-7.332, 1.716, -0.332], [2.219, -4.16, 3.696], [-0.822, 0.964, -0.789], [0.051, 1.542, 0.295], [-0.578, -0.96, -2.08], [0.178, 0.524, 0.253], [0.617, 0.38, 0.366], [-1.399, -0.22, -0.762], [-0.952, -2.489, -5.297], [-0.479, -2.371, 0.454], [-0.308, -0.116, -0.55], [-2.966, -0.676, 2.872], [1.244, 2.113, 4.682], [-1.07, 0.298, 1.329], [-1.075, -1.557, -1.981], [-1.281, 0.696, 0.546], [0.162, -0.394, -1.148], [0.701, 0.417, 0.826], [0.251, -0.341, 0.47], [-7.272, -3.116, -1.591], [3.344, -0.415, 0.727], [2.324, 1.388, -2.727]]}

Bond to hydrogen, length, relaxed length, force on H away from its neighbour:
C1–H14 1.137 1.090 -1.303
C1–H15 1.047 1.090 1.518
C1–H16 1.029 1.090 2.361
C2–H17 1.094 1.096 -0.148
C3–H18 1.106 1.091 -0.299
C3–H19 1.138 1.091 -1.497
C3–H20 0.967 1.090 5.810
C4–H21 1.232 1.097 -2.384
C5–H22 1.075 1.085 0.324
C6–H23 0.989 1.084 4.157
C7–H24 0.979 1.098 5.258
C8–H25 1.151 1.093 -1.299
C9–H26 1.238 1.091 -2.733
C9–H27 1.140 1.088 -1.499
C10–H28 1.074 1.089 0.802
C10–H29 1.072 1.087 0.758
C11–H30 1.098 1.092 0.080
C11–H31 0.934 1.088 8.052
C12–H32 1.002 1.084 3.433
C13–H33 1.004 1.083 3.646